Computed positions (Å) and forces (eV/Å, ±0.009), a distorted molecule. Atoms in the order of the SMILES, hydrogens last

## O=C[C@H](COc1ccccc1)C(F)(F)F

Energy above the relaxed shape: 2.16 eV

Positions:
O1 2.37 -1.96 0.67
C2 2.33 -2.05 -0.47
C3 1.06 -1.73 -1.23
C4 -0.01 -1.05 -0.39
O5 0.53 0.38 -0.39
C6 -0.12 1.16 0.40
C7 -1.42 0.85 1.11
C8 -2.05 1.94 1.79
C9 -1.55 3.16 1.93
C10 -0.37 3.47 1.17
C11 0.34 2.48 0.45
C12 0.40 -2.99 -1.87
F13 -0.66 -2.73 -2.71
F14 0.01 -3.77 -0.82
F15 1.32 -3.72 -2.56
H16 3.11 -2.48 -1.09
H17 1.31 -1.21 -2.13
H18 -0.94 -1.05 -0.89
H19 -0.06 -1.48 0.53
H20 -1.78 0.00 1.03
H21 -2.96 1.69 2.23
H22 -2.02 3.99 2.39
H23 0.06 4.51 1.15
H24 1.30 2.65 -0.13

Forces:
O1 0.66 0.64 5.87
C2 -1.15 -1.23 -5.39
C3 -1.66 -1.31 -1.24
C4 2.65 3.07 -3.52
O5 0.13 -4.39 -0.75
C6 -4.56 2.20 2.99
C7 6.31 9.68 -0.77
C8 0.28 -3.92 -0.66
C9 2.92 2.92 -2.11
C10 0.92 -0.15 0.18
C11 0.20 0.80 0.19
C12 0.92 -0.31 0.96
F13 1.53 -0.47 1.44
F14 -0.58 0.14 -1.14
F15 -0.89 0.56 0.11
H16 0.53 0.10 -0.15
H17 0.19 1.18 -0.38
H18 -0.91 0.13 -0.35
H19 -0.04 -0.79 3.00
H20 -3.57 -7.61 -0.49
H21 -1.43 -0.26 0.77
H22 -0.49 0.01 0.49
H23 -0.64 -1.18 0.15
H24 -1.32 0.20 0.81